Calculated conformers (gas phase, atoms numbered as in the SMILES, hydrogens last, ±0.1 kcal/mol)

**N#C[C@](N)(Cl)CBr**

{"conformer": "1", "shape": "C2-C3-N4-H8 178°; C2-C3-C6-Br7 -179°", "energy_above_the_lowest_kcal_per_mol": 0.00}
{"conformer": "2", "shape": "C2-C3-N4-H8 -179°; C2-C3-C6-Br7 -62°", "energy_above_the_lowest_kcal_per_mol": 1.31}
{"conformer": "3", "shape": "C2-C3-N4-H8 -174°; C2-C3-C6-Br7 57°", "energy_above_the_lowest_kcal_per_mol": 2.10}
{"conformer": "4", "shape": "C2-C3-N4-H8 60°; C2-C3-C6-Br7 -65°", "energy_above_the_lowest_kcal_per_mol": 3.53}
{"conformer": "5", "shape": "C2-C3-N4-H8 -65°; C2-C3-C6-Br7 53°", "energy_above_the_lowest_kcal_per_mol": 4.16}

**C/C(O)=C/c1ccccc1**

{"conformer": "1", "shape": "C1-C2-O3-H14 -173°; C2-C4-C5-C6 -138°", "energy_above_the_lowest_kcal_per_mol": 0.00}
{"conformer": "2", "shape": "C1-C2-O3-H14 0°; C2-C4-C5-C6 179°", "energy_above_the_lowest_kcal_per_mol": 1.63}

**O=P(O)(O)O/C=C/CF**

{"conformer": "1", "shape": "O1-P2-O3-H10 27°; O1-P2-O4-H11 37°; O1-P2-O5-C6 35°; P2-O5-C6-C7 162°; C6-C7-C8-F9 -115°", "energy_above_the_lowest_kcal_per_mol": 0.00}
{"conformer": "2", "shape": "O1-P2-O3-H10 -20°; O1-P2-O4-H11 -16°; O1-P2-O5-C6 -58°; P2-O5-C6-C7 29°; C6-C7-C8-F9 114°", "energy_above_the_lowest_kcal_per_mol": 0.65}
{"conformer": "3", "shape": "O1-P2-O3-H10 -29°; O1-P2-O4-H11 -37°; O1-P2-O5-C6 178°; P2-O5-C6-C7 -178°; C6-C7-C8-F9 -115°", "energy_above_the_lowest_kcal_per_mol": 1.23}
{"conformer": "4", "shape": "O1-P2-O3-H10 -22°; O1-P2-O4-H11 33°; O1-P2-O5-C6 180°; P2-O5-C6-C7 -179°; C6-C7-C8-F9 1°", "energy_above_the_lowest_kcal_per_mol": 2.05}